## Calculated isomers (gas phase, 298.15 K, ±0.7 kcal/mol)

### C9H7FN2

isomer	relative enthalpy (kcal/mol)
N#C[C@H]1CN1c1ccc(F)cc1	52.7
N#Cc1ccc(N2C[C@H]2F)cc1	47.0
N#C[C@H]1N[C@@H]1c1ccc(F)cc1	46.1
Fc1cc(-c2ccccc2)n[nH]1	28.2
Fc1ccc(-c2ccn[nH]2)cc1	24.1
Fc1ccc(-c2cc[nH]n2)cc1	22.9
C=Cc1ccc2nc(F)[nH]c2c1	18.6
N#Cc1ccc(CC(=N)F)cc1	18.3
Fc1nc(-c2ccccc2)c[nH]1	12.9
Cc1ccc2nc(F)cnc2c1	8.6
Nc1ccc2ccc(F)nc2c1	0.5
Nc1ccc2ccc(F)cc2n1	0.0

### C17H20N2

isomer	relative enthalpy (kcal/mol)
C[C@H](c1ccccc1C#Cc1cc[nH]n1)C(C)(C)C	38.1
C=Cc1ccccc1NCc1ccc(N(C)C)cc1	22.6
c1cnc2cc(CCN3CC[C@H]4C[C@H]4C3)ccc2c1	20.8
CC(C)c1c(/C=N/c2ccccc2)cccc1CN	9.6
c1ccc2c(c1)NCCC[C@H]2CCc1ccncc1	0.0